# Electron affinities of radicals, calculated (gas phase, 298.15 K, ±2 kJ/mol)

radical: anion; electron affinity (kJ/mol)
[NH]c1ccc(C(NCl)C(=O)O)cc1: [NH-]c1ccc(C(NCl)C(=O)O)cc1; 222
[CH2]S(=O)(=O)N1CCN(C=O)CC1: [CH2-]S(=O)(=O)N1CCN(C=O)CC1; 246
[CH2]C(=O)OCN=CCC1CC1: [CH2-]C(=O)OCN=CCC1CC1; 196
[C]#CCNC: [C-]#CCNC; 289
C#CC[N]C: C#CC[N-]C; 92
C=CC(OC(=O)[CH]Br)c1ccc(Cl)cc1: C=CC(OC(=O)[CH-]Br)c1ccc(Cl)cc1; 225
COC[C](CCCO)C(=O)O: COC[C-](CCCO)C(=O)O; 205
COCC(CCC[O])C(=O)O: COCC(CCC[O-])C(=O)O; 215
COCC(CCCO)C([O])=O: COCC(CCCO)C(=O)[O-]; 384
[NH]CCNCC(N)=O: [NH-]CCNCC(N)=O; 125
NCC[N]CC(N)=O: NCC[N-]CC(N)=O; 152
NCCN[CH]C(N)=O: NCCN[CH-]C(N)=O; 130
[NH]C(=O)CNCCN: [NH-]C(=O)CNCCN; 305
[CH2]C(=O)CNS(=O)(=O)CN(C)C: [CH2-]C(=O)CNS(=O)(=O)CN(C)C; 253
CC(=O)[CH]NS(=O)(=O)CN(C)C: CC(=O)[CH-]NS(=O)(=O)CN(C)C; 218
CC(=O)C[N]S(=O)(=O)CN(C)C: CC(=O)C[N-]S(=O)(=O)CN(C)C; 324
CC(=O)CNS(=O)(=O)[CH]N(C)C: CC(=O)CNS(=O)(=O)[CH-]N(C)C; 159